Computed proton affinities (isolated molecules, 298.15 K, ±2 kJ/mol)

CC(C)c1cccnc1S(C)(=O)=O

ion formed: atom | proton affinity (kJ/mol)
CC(C)c1ccc[nH+]c1S(C)(=O)=O: N | 921
CC(C)c1cccnc1S(C)(=O)=[OH+]: O | 861

O=S(=O)(Nc1cccc2c1CCOC2)C1CCCN1

O=S(=O)(Nc1cccc2c1CCOC2)C1CCC[NH2+]1: N | 934
O=S(=[OH+])(Nc1cccc2c1CCOC2)C1CCCN1: O | 848
O=S(=O)(Nc1cccc2c1CC[OH+]C2)C1CCCN1: O | 833

CC(=O)CCC(F)CS(C)(=O)=O

CC(=[OH+])CCC(F)CS(C)(=O)=O: O | 884
CC(=O)CCC(F)CS(C)(=O)=[OH+]: O | 876